# Heats of reaction (calculated, isolated molecules, 298.15 K, ±0.9 kcal/mol)

| reaction | reaction enthalpy (kcal/mol) | Gibbs energy of reaction (kcal/mol) |
| --- | --- | --- |
| C[Si](CC=NO)(CC(F)F)c1cc[nH]c1CO + hydrogen ([H][H]) → C[Si](CCNO)(CC(F)F)c1cc[nH]c1CO | -10.8 | -2.8 |